# Calculated conformers (gas phase, atoms numbered as in the SMILES, hydrogens last, ±0.4 kJ/mol)

## O[C@H]([C@@H]1CN1)[C@]12CCCC[C@H]1C2

| conformer | shape | energy above the lowest (kJ/mol) |
| --- | --- | --- |
| 1 | H13-O1-C2-C3 33°; O1-C2-C3-C4 41°; O1-C2-C6-C7 64°; hydrogen bond O1-H···N5 2.06 Å | 0.0 |
| 2 | H13-O1-C2-C3 30°; O1-C2-C3-C4 42°; O1-C2-C6-C7 -164°; hydrogen bond O1-H···N5 2.00 Å | 3.8 |
| 3 | H13-O1-C2-C3 -49°; O1-C2-C3-C4 130°; O1-C2-C6-C7 -172° | 4.4 |
| 4 | H13-O1-C2-C3 -52°; O1-C2-C3-C4 136°; O1-C2-C6-C7 62° | 4.7 |
| 5 | H13-O1-C2-C3 174°; O1-C2-C3-C4 41°; O1-C2-C6-C7 63°; hydrogen bond N5-H···O1 2.24 Å | 7.4 |

## O[C@H](C1CNCNC1)[C@]12CC[C@H]1C[C@H](Br)C2

| conformer | shape | energy above the lowest (kJ/mol) |
| --- | --- | --- |
| 1 | H17-O1-C2-C3 -68°; O1-C2-C3-C4 64°; O1-C2-C9-C10 43°; C2 on C3 equatorial | 0.0 |
| 2 | H17-O1-C2-C3 -65°; O1-C2-C3-C4 -176°; O1-C2-C9-C10 -60°; C2 on C3 equatorial | 6.2 |
| 3 | H17-O1-C2-C3 -58°; O1-C2-C3-C4 -72°; O1-C2-C9-C10 46°; C2 on C3 equatorial | 8.3 |
| 4 | H17-O1-C2-C3 55°; O1-C2-C3-C4 -176°; O1-C2-C9-C10 63°; C2 on C3 equatorial | 9.8 |
| 5 | H17-O1-C2-C3 -169°; O1-C2-C3-C4 62°; O1-C2-C9-C10 154°; C2 on C3 equatorial | 10.9 |